**Electron affinities of radicals (computed, isolated molecules, 298.15 K, ±0.6 kcal/mol)**

{"radical": "[C]#Cc1nc2ccc(C=O)cc2[nH]1", "anion": "[C-]#Cc1nc2ccc(C=O)cc2[nH]1", "electron_affinity_kcal_per_mol": 91.8}
{"radical": "C#CC1=Nc2ccc(C=O)cc2[N]1", "anion": "C#Cc1nc2ccc(C=O)cc2[n-]1", "electron_affinity_kcal_per_mol": 88.6}
{"radical": "[C]#Cc1nc2ccc(CC)cc2[nH]1", "anion": "[C-]#Cc1nc2ccc(CC)cc2[nH]1", "electron_affinity_kcal_per_mol": 81.7}
{"radical": "C#CC1=Nc2ccc(CC)cc2[N]1", "anion": "C#Cc1nc2ccc(CC)cc2[n-]1", "electron_affinity_kcal_per_mol": 75.5}
{"radical": "[C]#Cc1nc2ccc(CN)cc2[nH]1", "anion": "[C-]#Cc1nc2ccc(CN)cc2[nH]1", "electron_affinity_kcal_per_mol": 83.0}
{"radical": "C#Cc1nc2ccc(C[NH])cc2[nH]1", "anion": "C#Cc1nc2ccc(C[NH-])cc2[nH]1", "electron_affinity_kcal_per_mol": 28.5}
{"radical": "C#CC1=Nc2ccc(CN)cc2[N]1", "anion": "C#Cc1nc2ccc(CN)cc2[n-]1", "electron_affinity_kcal_per_mol": 78.5}
{"radical": "[C]#Cc1nc2ccc(CO)cc2[nH]1", "anion": "[C-]#Cc1nc2ccc(CO)cc2[nH]1", "electron_affinity_kcal_per_mol": 84.8}
{"radical": "C#Cc1nc2ccc(C[O])cc2[nH]1", "anion": "C#Cc1nc2ccc(C[O-])cc2[nH]1", "electron_affinity_kcal_per_mol": 53.9}
{"radical": "C#CC1=Nc2ccc(CO)cc2[N]1", "anion": "C#Cc1nc2ccc(CO)cc2[n-]1", "electron_affinity_kcal_per_mol": 80.6}
{"radical": "[C]#Cc1nc2ccc(Cl)cc2[nH]1", "anion": "[C-]#Cc1nc2ccc(Cl)cc2[nH]1", "electron_affinity_kcal_per_mol": 87.2}
{"radical": "C#CC1=Nc2ccc(Cl)cc2[N]1", "anion": "C#Cc1nc2ccc(Cl)cc2[n-]1", "electron_affinity_kcal_per_mol": 82.3}
{"radical": "[C]#Cc1nc2ccc(N)cc2[nH]1", "anion": "[C-]#Cc1nc2ccc(N)cc2[nH]1", "electron_affinity_kcal_per_mol": 76.3}
{"radical": "C#Cc1nc2ccc([NH])cc2[nH]1", "anion": "C#Cc1nc2ccc([NH-])cc2[nH]1", "electron_affinity_kcal_per_mol": 42.8}
{"radical": "C#CC1=Nc2ccc(N)cc2[N]1", "anion": "C#Cc1nc2ccc(N)cc2[n-]1", "electron_affinity_kcal_per_mol": 66.6}